One bond to hydrogen stretched or pressed, computed positions (Å) and forces (eV/Å, ±0.009). Atoms in the order of the SMILES, hydrogens last

molecule                          bond     relaxed length (Å)  length (Å)  force on H, away from its neighbour (eV/Å)  energy above the relaxed shape (eV)
O=C1N[C@H](c2ccccc2)[C@H]1C1CCC1  C15–H30  1.088               1.415       -4.509                                      0.995
NC[C@H](Br)CC[C@H]1CO1            N1–H10   1.012               1.316       -5.325                                      1.109
O=C1C[C@H]([N+](=O)[O-])C(=O)N1   C3–H12   1.087               1.001       3.754                                       0.149
C[Si](C)(C)C[C@H](Cl)C1CCC1       C9–H26   1.087               1.413       -4.444                                      0.983

# O=C1N[C@H](c2ccccc2)[C@H]1C1CCC1

{"atoms": ["O", "C", "N", "C", "C", "C", "C", "C", "C", "C", "C", "C", "C", "C", "C", "H", "H", "H", "H", "H", "H", "H", "H", "H", "H", "H", "H", "H", "H", "H"],
 "positions": [[-2.151, 1.737, -1.688], [-1.431, 1.251, -0.855], [-1.303, 1.458, 0.491], [-0.336, 0.38, 0.717], [0.961, 0.773, 1.358], [1.619, -0.123, 2.197], [2.846, 0.207, 2.761], [3.425, 1.442, 2.495], [2.771, 2.343, 1.66], [1.547, 2.011, 1.094], [-0.347, 0.161, -0.831], [-0.762, -1.202, -1.329], [-2.138, -1.774, -0.909], [-2.273, -2.357, -2.333], [-1.211, -1.338, -2.803], [-1.861, 1.998, 1.133], [-0.774, -0.472, 1.244], [1.165, -1.082, 2.412], [3.345, -0.496, 3.414], [4.376, 1.703, 2.937], [3.215, 3.307, 1.453], [1.035, 2.716, 0.452], [0.58, 0.496, -1.298], [0.023, -1.927, -1.107], [-2.861, -0.973, -0.746], [-2.167, -2.462, -0.066], [-3.252, -2.317, -2.802], [-1.893, -3.376, -2.379], [-0.469, -1.667, -3.529], [-1.814, -0.137, -3.245]],
 "forces": [[-0.018, 0.067, 0.033], [-0.002, -0.009, -0.041], [0.019, -0.025, 0.027], [-0.014, 0.013, 0.01], [-0.01, -0.008, -0.016], [-0.001, 0.021, -0.003], [0.02, -0.018, 0.019], [0.002, -0.017, 0.004], [0.009, 0.044, -0.016], [-0.014, -0.011, 0.013], [0.016, -0.026, 0.024], [-0.199, 0.282, -0.121], [0.002, 0.004, 0.019], [-0.09, 0.259, -0.034], [-1.621, 3.087, -1.139], [-0.01, 0.007, 0.003], [0.006, 0.012, -0.006], [-0.001, -0.005, 0.001], [-0.005, 0.005, -0.008], [-0.001, -0.001, -0.001], [-0.006, -0.015, 0.002], [0.004, -0.002, 0.0], [-0.005, -0.002, -0.004], [0.043, -0.041, -0.043], [0.012, -0.01, -0.013], [0.002, -0.006, -0.011], [-0.015, -0.03, 0.003], [0.049, -0.011, -0.036], [-0.12, 0.243, -0.092], [1.949, -3.808, 1.426]]}

# NC[C@H](Br)CC[C@H]1CO1

{"atoms": ["N", "C", "C", "Br", "C", "C", "C", "C", "O", "H", "H", "H", "H", "H", "H", "H", "H", "H", "H", "H", "H"],
 "positions": [[1.362, 3.179, 0.279], [0.564, 2.301, -0.554], [0.6, 0.815, -0.222], [2.447, 0.169, -0.406], [-0.312, 0.002, -1.124], [-0.473, -1.459, -0.719], [-1.223, -1.624, 0.57], [-0.906, -2.691, 1.516], [-0.495, -1.346, 1.776], [2.63, 2.839, 0.194], [1.099, 3.076, 1.25], [0.862, 2.439, -1.594], [-0.481, 2.613, -0.477], [0.374, 0.645, 0.828], [0.059, 0.066, -2.149], [-1.294, 0.487, -1.11], [0.505, -1.932, -0.628], [-1.022, -1.989, -1.501], [-2.234, -1.227, 0.585], [-1.671, -3.068, 2.181], [-0.098, -3.372, 1.281]],
 "forces": [[4.52, -0.692, -0.683], [0.438, -0.204, 0.02], [-0.01, -0.028, -0.035], [-0.024, -0.037, -0.025], [0.024, -0.009, 0.01], [-0.055, -0.006, -0.027], [0.04, -0.008, 0.013], [-0.005, 0.003, 0.007], [-0.01, 0.004, -0.013], [-5.203, 1.076, 0.491], [0.29, -0.189, 0.129], [-0.008, 0.007, -0.001], [-0.017, 0.074, 0.091], [0.005, 0.002, 0.014], [-0.004, 0.007, -0.001], [-0.005, 0.0, -0.001], [0.023, -0.01, 0.004], [0.01, 0.009, 0.015], [-0.008, 0.003, -0.004], [-0.003, -0.002, -0.004], [0.0, 0.0, -0.001]]}

# O=C1C[C@H]([N+](=O)[O-])C(=O)N1

{"atoms": ["O", "C", "C", "C", "N", "O", "O", "C", "O", "N", "H", "H", "H", "H"],
 "positions": [[0.354, 1.91, -2.076], [0.273, 1.213, -1.103], [0.636, -0.254, -0.985], [0.334, -0.628, 0.459], [-0.763, -1.644, 0.564], [-1.762, -1.431, -0.107], [-0.588, -2.585, 1.313], [-0.188, 0.66, 1.115], [-0.541, 0.782, 2.254], [-0.166, 1.635, 0.146], [1.686, -0.383, -1.235], [0.082, -0.776, -1.635], [1.169, -1.028, 1.023], [-0.48, 2.576, 0.32]],
 "forces": [[-0.006, -0.016, -0.015], [0.043, 0.077, 0.051], [1.963, 1.833, 2.324], [0.039, 0.023, 0.033], [-0.01, 0.029, -0.031], [0.016, 0.011, -0.004], [0.015, -0.023, 0.014], [-0.001, -0.019, -0.003], [-0.008, 0.011, 0.012], [-0.007, 0.012, 0.01], [0.027, 0.034, 0.041], [-2.072, -1.968, -2.435], [-0.003, 0.005, 0.007], [0.005, -0.01, -0.005]]}

# C[Si](C)(C)C[C@H](Cl)C1CCC1

{"atoms": ["C", "Si", "C", "C", "C", "C", "Cl", "C", "C", "C", "C", "H", "H", "H", "H", "H", "H", "H", "H", "H", "H", "H", "H", "H", "H", "H", "H", "H", "H", "H"],
 "positions": [[-0.045, -2.824, 0.07], [0.147, -1.653, -1.375], [1.755, -2.005, -2.262], [-1.269, -1.869, -2.57], [0.247, 0.12, -0.729], [-0.585, 0.463, 0.494], [-2.344, 0.202, 0.154], [-0.403, 1.883, 0.965], [0.977, 2.252, 1.561], [0.237, 3.124, 2.599], [-1.048, 2.321, 2.296], [0.781, -2.734, 0.776], [-0.072, -3.857, -0.278], [-0.975, -2.631, 0.608], [2.608, -1.912, -1.589], [1.908, -1.311, -3.091], [1.76, -3.015, -2.673], [-2.229, -1.753, -2.07], [-1.219, -1.132, -3.373], [-1.237, -2.86, -3.027], [-0.001, 0.819, -1.534], [1.293, 0.314, -0.464], [-0.367, -0.222, 1.314], [-0.671, 2.571, 0.16], [1.438, 1.382, 2.034], [1.921, 2.873, 0.713], [0.609, 3.119, 3.621], [0.15, 4.154, 2.259], [-1.993, 2.856, 2.249], [-1.154, 1.469, 2.969]],
 "forces": [[-0.021, 0.02, -0.005], [-0.008, -0.007, 0.007], [-0.012, 0.004, 0.003], [0.001, 0.018, -0.008], [-0.002, 0.0, 0.021], [0.025, -0.018, -0.026], [0.005, 0.013, 0.011], [0.079, 0.074, -0.256], [2.263, 1.746, -2.208], [0.149, 0.181, -0.039], [0.146, -0.044, -0.008], [0.013, 0.007, 0.005], [0.005, -0.018, -0.002], [0.002, -0.003, -0.001], [0.005, -0.003, 0.001], [0.001, 0.008, -0.006], [0.004, -0.009, -0.003], [-0.006, 0.001, -0.002], [0.004, -0.01, 0.006], [0.003, -0.01, 0.001], [0.009, 0.008, -0.006], [-0.005, 0.006, -0.004], [0.006, -0.012, 0.008], [-0.017, -0.015, 0.032], [0.225, 0.113, -0.177], [-2.907, -2.019, 2.689], [0.032, -0.009, -0.032], [-0.026, -0.014, 0.007], [0.032, 0.005, -0.022], [-0.008, -0.013, 0.011]]}